## Geometry, computed (isolated molecules, Å, at the energy minimum)

27
C8H13F3O2S
H 0.9403 -1.1130 1.6882
H -1.2379 2.5551 1.4456
C -0.1436 2.0487 -0.3379
C 1.0082 -0.1961 -0.2600
C 0.2463 0.8038 -1.1322
H 0.4132 -3.4962 1.0233
C -0.3177 -3.1915 0.2798
H -0.6549 0.3299 -1.5228
H 0.6730 1.1987 2.1677
H -0.8200 0.3956 2.6347
C -0.2174 0.6974 1.7794
H 0.7633 2.5644 -0.0101
F 1.4027 0.0841 -3.0604
F 0.4318 2.0046 -3.1526
F 2.2338 1.7632 -1.9973
H 1.9623 0.2500 0.0313
H 0.1308 -3.0669 -0.7009
S -1.0937 -1.6866 0.7921
O -1.9211 -1.2344 -0.2933
C 0.2725 -0.5478 1.0338
H -0.6959 2.7360 -0.9770
H 1.2446 -1.0930 -0.8318
H -1.9130 1.2050 0.5484
H -1.1265 -3.9173 0.2311
O -1.6811 -1.9226 2.0797
C -0.9791 1.6622 0.8771
C 1.0793 1.1666 -2.3359
SMILES: CS(=O)(=O)[C@@H]1CCC[C@@H](C(F)(F)F)C1

28
C8H15NO3S
C -3.0525 -0.2282 -1.5698
C 0.5091 0.8767 1.2287
H 0.2877 1.3114 2.2083
C 1.6626 -0.1226 1.3891
H 2.7358 -1.5953 0.2396
H -1.0942 -0.5288 1.4870
H 2.4356 2.5869 1.5582
C 0.6703 -1.6134 -0.3724
O -1.5626 -2.2174 -2.3000
O 0.2225 2.3471 -0.6682
H 2.2502 -0.1831 -0.6824
S -1.9153 -1.4997 -1.1070
H -2.5941 0.4002 -2.3283
N 1.9792 2.7453 0.6812
H -0.2303 0.0749 -1.3718
H -1.5306 0.9078 0.5583
H 2.1916 3.5812 0.1685
H 1.3855 -0.8333 2.1716
H -3.3396 0.3480 -0.6961
C -0.4680 -0.6121 -0.5578
H 0.3758 -2.3545 0.3754
C 1.9249 -0.8817 0.0940
H 0.8503 -2.1423 -1.3065
H 2.5707 0.3787 1.7261
O -2.4720 -2.2118 0.0107
H -3.9152 -0.7498 -1.9781
C -0.7476 0.1694 0.7233
C 0.8704 2.0466 0.3184
SMILES: CS(=O)(=O)[C@@H]1CCC[C@@H](C(N)=O)C1

31
C10H18O2S
H 0.2848 1.2671 -0.7556
H -0.4128 -0.6919 2.6709
H 1.7190 1.0949 1.4119
O -3.7707 1.4732 0.3374
H 4.1655 -1.6944 -0.5055
C 0.9549 -0.5261 0.2358
H -2.1414 0.5420 -2.6261
C 3.1009 -1.8430 -0.4142
H 1.9963 -0.4894 2.1186
C 1.2607 0.1158 1.5861
H 1.4139 -2.3926 -1.7520
H -3.3265 -0.4395 -1.6946
H -1.9624 1.2046 2.2653
C 2.2631 -1.7302 -1.6613
C -1.3669 0.4513 0.3342
H 0.5595 -1.5341 0.4181
H -3.8156 1.1165 -2.4127
S -2.5953 1.4564 -0.4873
C -0.0003 0.2908 2.4236
H -0.3370 -0.2247 -1.4549
H 2.7650 -1.5056 -2.5896
C -1.0506 1.1075 1.6781
C -0.1108 0.2773 -0.5120
H 0.2364 0.7807 3.3684
H 2.6783 0.2763 -0.8486
H -1.8594 -0.5115 0.5025
O -1.9819 2.6944 -0.8799
H -0.6696 2.1146 1.4906
C -2.9974 0.5618 -1.9594
H 2.8057 -2.5788 0.3201
C 2.1948 -0.6633 -0.6076
SMILES: CS(=O)(=O)[C@@H]1CCC[C@H](C2CC2)C1

26
C8H14O3S
H 0.3700 1.4774 -1.5201
H -1.5240 -0.1219 1.5965
H -2.4676 0.9370 -0.5219
H 2.1033 -2.5009 0.0219
S 1.1909 -1.2111 -1.7437
O 0.8674 0.4075 3.3932
O 2.3504 -0.3646 -1.7317
C 0.4374 -0.2031 0.7036
C -0.1835 0.7759 2.9289
H -0.8897 -1.1767 -0.7096
H -0.8818 0.6076 -2.3989
H 2.2952 -3.2269 -1.5950
C -0.0636 -0.4593 -0.7133
C -1.5627 1.5494 -0.5704
H -1.8376 2.4843 -1.0587
H 0.7129 -3.3148 -0.7799
C -0.6323 0.5154 1.5146
C -0.5044 0.8330 -1.4027
H -1.8399 2.3099 1.4363
H 0.7103 -1.1306 1.2059
H -0.2079 2.5006 0.8058
H -0.8976 1.3531 3.5460
H 1.3371 0.4140 0.6616
C -1.0643 1.8212 0.8437
C 1.6104 -2.7183 -0.9203
O 0.5717 -1.5579 -2.9917
SMILES: CS(=O)(=O)[C@@H]1CCC[C@H](C=O)C1

24
C7H13FO2S
C 1.2170 0.6154 -2.8568
H 0.4310 1.9696 2.1725
H 1.0196 1.6832 -0.2214
H 0.2952 1.1102 -3.1503
C -1.4491 -0.8420 1.4954
H -1.8000 -1.6927 2.0796
H -1.2530 -1.9713 -0.3182
H -1.3359 0.4825 3.1655
C -0.1636 1.3096 1.5413
H 1.7198 0.2108 -3.7322
H -1.0082 1.8936 1.1713
H -0.9738 0.3793 -0.9714
H 0.1476 -0.4002 2.8208
C -0.6864 0.1368 2.3619
F -2.5943 -0.1971 1.0115
H 0.2059 -1.9042 0.6723
O 2.0632 -1.3072 -1.3263
C 0.6796 0.8274 0.3630
H 1.5679 0.3037 0.7228
O -0.0243 -1.6455 -2.6289
H 1.8810 1.2830 -2.3170
S 0.8325 -0.7910 -1.8576
C -0.6429 -1.3218 0.3064
C -0.1287 -0.1321 -0.5045
SMILES: CS(=O)(=O)[C@@H]1CCC[C@@H](F)C1

26
C7H15NO2S
C 0.8448 0.2871 -1.9511
H -0.1329 0.0997 -2.4035
H 0.5475 2.4217 -1.8062
H 1.8168 1.8014 -0.7684
H 2.1871 -0.7251 -0.6357
H -0.7879 -1.1935 -0.3262
C -0.1639 1.5037 0.0093
C 0.8173 1.5884 -1.1576
C 1.1876 -0.8988 -1.0611
H 1.5683 0.3555 -2.7665
H -1.1760 1.3785 -0.3864
H 1.7570 -2.0895 -2.6219
H 1.1764 0.4707 1.3362
C -2.4633 -0.1057 1.7838
H -2.7950 0.7133 1.1527
O -0.8134 1.4969 2.9800
H -3.0676 -0.1497 2.6869
C 0.2005 -0.9952 0.0969
S -0.8186 0.2046 2.3549
H -2.4986 -1.0577 1.2627
H -0.1503 2.4163 0.6028
O -0.3928 -0.9494 3.0953
H 0.4585 -1.8278 0.7523
N 1.1158 -2.1303 -1.8401
C 0.1902 0.3080 0.8866
H 1.3926 -2.9235 -1.2756
SMILES: CS(=O)(=O)[C@@H]1CCC[C@H](N)C1